# Calculated tautomers (gas phase, 298.15 K, ±4 kJ/mol)

tautomer A                         tautomer B                       ΔH (A to B) (kJ/mol)  ΔG (A to B) (kJ/mol)
CC(O)=NC1CCCC2CC2(CCC=C2NC=CO2)C1  CC(=O)NC1CCCC2CC2(CCCc2ncco2)C1  -162.3                -166.3
CC(O)=NC1CCCC2CC2(CCCc2ncco2)C1    CC(=O)NC1CCCC2CC2(CCCc2ncco2)C1  -77.6                 -81.9
CC(=O)NC1CCCC2CC2(CCC=C2NC=CO2)C1  CC(=O)NC1CCCC2CC2(CCCc2ncco2)C1  -107.2                -104.4
C=C(O)NC1CCCC2CC2(CCC=C2NC=CO2)C1  CC(=O)NC1CCCC2CC2(CCCc2ncco2)C1  -227.6                -234.1
CC(O)=NC1CCCCCC1NC(O)=NC1CCCCC1    CC(=O)NC1CCCCCC1NC(=O)NC1CCCCC1  -132.6                -136.8
CC(O)=NC1CCCCCC1N=C(O)NC1CCCCC1    CC(=O)NC1CCCCCC1NC(=O)NC1CCCCC1  -129.0                -131.9
C=C(O)NC1CCCCCC1NC(O)=NC1CCCCC1    CC(=O)NC1CCCCCC1NC(=O)NC1CCCCC1  -198.1                -200.1
C=C(O)NC1CCCCCC1N=C(O)NC1CCCCC1    CC(=O)NC1CCCCCC1NC(=O)NC1CCCCC1  -175.8                -180.7